Computed geometry (gas phase, Å, at the energy minimum)

CSSCS(C)(=O)=O, C3H8O2S3:

Rotational constants (GHz): 2.273, 0.766, 0.695

16
CSSCS(C)(=O)=O C3H8O2S3
H 0.600 -1.774 1.118
C 0.134 -1.535 0.163
H 0.085 -2.433 -0.452
S 1.266 -0.413 -0.643
C -1.156 1.667 1.936
S -1.508 -0.076 2.259
O 1.302 0.820 0.088
H -0.164 1.783 1.515
C 0.506 -0.102 -2.205
H -1.913 2.084 1.279
O 2.476 -1.149 -0.864
H 0.447 -1.033 -2.763
H 1.163 0.601 -2.712
H -1.216 2.153 2.910
H -0.475 0.337 -2.047
S -1.547 -0.927 0.417

CSSCc1ccc(C#N)cc1, C9H9NS2:

Rotational constants (GHz): 1.500, 0.401, 0.364

21
CSSCc1ccc(C#N)cc1 C9H9NS2
C 1.458 -3.028 1.075
H -1.892 -0.954 -1.274
N 1.876 -3.913 1.694
C 0.936 -1.932 0.311
S -1.778 2.372 -0.832
H -0.404 0.698 1.585
H 2.745 -0.784 0.437
C -0.086 0.203 -1.164
C 1.734 -0.817 0.057
S -0.585 2.949 0.704
C 1.220 0.241 -0.680
H -0.305 1.969 2.826
C -0.827 1.638 1.929
H -1.288 1.074 -2.718
H -1.885 1.527 2.145
H 1.833 1.111 -0.871
C -0.873 -0.923 -0.910
C -0.371 -1.987 -0.182
H 0.127 2.034 -2.260
C -0.656 1.381 -1.884
H -0.979 -2.858 0.015

CSSCc1ccccc1, C8H10S2:

Rotational constants (GHz): 1.694, 0.705, 0.620

20
CSSCc1ccccc1 C8H10S2
S -0.818 2.684 0.483
C -1.370 -0.686 0.399
C -1.391 1.518 -0.806
C 0.232 -2.398 -0.153
H 1.349 0.330 1.055
H 1.293 1.493 2.411
S 1.201 2.625 0.290
H 2.776 1.316 1.448
H 1.557 -1.942 -1.778
C -0.829 -1.943 0.627
C 0.188 -0.334 -1.397
H -2.478 1.553 -0.721
H -1.228 -2.567 1.414
H 0.658 -3.375 0.028
C -0.865 0.132 -0.613
H -2.179 -0.323 1.020
H -1.105 1.920 -1.776
C 0.736 -1.594 -1.167
H 0.588 0.297 -2.179
C 1.688 1.296 1.418